# Acidities of O=CC1CCCC(F)C1 (calculated, isolated molecules, 298.15 K, from a machine-learned potential, ±0.02 eV)

ion formed,atom,deprotonation enthalpy (eV)
O=C[C-]1CCCC(F)C1,C,15.514